## Electron affinities of radicals, calculated (gas phase, 298.15 K, ±0.4 kcal/mol)

| radical | anion | electron affinity (kcal/mol) |
| --- | --- | --- |
| CN(C)C(=O)[CH]Cl | CN(C)C(=O)[CH-]Cl | 41.3 |